## Calculated enthalpies of isomers (isolated molecules, 298.15 K)

### C6H15NO2S (±1.9 kJ/mol)

| isomer | ΔH relative to the lowest isomer listed (kJ/mol) |
| --- | --- |
| CC(C)C[C@H](N)S(C)(=O)=O | 0 |
| C[S@](=O)[C@H](CN)CCCO | 82 |
| CC(C)CNCS(C)(=O)=O | 37 |
| CSC[C@H](O)[C@H](O)N(C)C | 43 |
| CCCNS(=O)(=O)CCC | 1 |
| C[C@H](CCCN)S(C)(=O)=O | 15 |

### C7H14S (±0.8 kJ/mol)

| isomer | ΔH relative to the lowest isomer listed (kJ/mol) |
| --- | --- |
| CS[C@H]1C[C@H]1C(C)C | 5 |
| CS[C@H]1C[C@@H]1C(C)C | 0 |

### C13H14N2 (±1 kJ/mol)

| isomer | ΔH relative to the lowest isomer listed (kJ/mol) |
| --- | --- |
| C=C[C@H](C#N)N/C=C/c1ccc(C)cc1 | 0 |
| C=C[C@H](C#N)N/C=C\c1ccc(C)cc1 | 3 |

### C19H20N2O (±1.3 kJ/mol)

| isomer | ΔH relative to the lowest isomer listed (kJ/mol) |
| --- | --- |
| C#Cc1ccc(/C=N/[C@H]2CCC[C@@H](OC)C2)cc1C(=C)C#N | 0 |
| C#Cc1ccc(/C=N\[C@H]2CCC[C@@H](OC)C2)cc1C(=C)C#N | 29 |
| C#Cc1ccc(/C=N/[C@H]2CCC[C@H](OC)C2)cc1C(=C)C#N | 3 |
| C#Cc1ccc(/C=N\[C@H]2CCC[C@H](OC)C2)cc1C(=C)C#N | 24 |